# Calculated electron affinities of radicals (isolated molecules, 298.15 K, ±1.9 kJ/mol)

radical	anion	electron affinity (kJ/mol)
O=C([CH]S)CCO	O=C([CH-]S)CCO	207.6
O=C([CH]O)CC(O)S	O=C([CH-]O)CC(O)S	209.5
O=C([CH]S)CC(O)c1ccncc1	O=C([CH-]S)CC(O)c1ccncc1	236.9
O=C([CH]CO)CS	O=C([CH-]CO)CS	242.0
[O]CCC(=O)CS	O=C(CS)CC[O-]	254.4
O=C([CH]C(O)S)CO	O=C([CH-]C(O)S)CO	259.2
O=C(C[S])CCO	O=C(C[S-])CCO	263.6
O=C([CH]C(O)c1ccncc1)CS	O=C([CH-]C(O)c1ccncc1)CS	269.7
O=C(CO)CC(O)[S]	O=C(CO)CC(O)[S-]	282.6
O=C(C[S])CC(O)c1ccncc1	O=C(C[S-])CC(O)c1ccncc1	294.5
[O]C(CC(=O)CS)c1ccncc1	O=C(CS)CC([O-])c1ccncc1	305.7
[O]C(S)CC(=O)CO	O=C(CO)CC([O-])S	332.9